**Enthalpies of isomers (computed, gas phase, 298.15 K)**

C7H8N2O (±0.2 kcal/mol):

isomer,enthalpy above the lowest of these (kcal/mol)
C=C/C=C(\N)C(=O)CC#N,0.0
C=C/C=C(/N)C(=O)CC#N,4.8

C7H14O3S (±0.2 kcal/mol):

isomer,enthalpy above the lowest of these (kcal/mol)
CS(=O)(=O)[C@H]1CCCC[C@@H]1O,0.0
CS(=O)(=O)[C@H]1CCCC[C@H]1O,0.1

C3H6FNOS2 (±0.18 kcal/mol):

isomer,enthalpy above the lowest of these (kcal/mol)
ON[C@H]1CS[C@H](F)S1,0.0
ON[C@H]1CS[C@@H](F)S1,1.0

C10H8FNO3 (±0.7 kcal/mol):

isomer,enthalpy above the lowest of these (kcal/mol)
O=C(O)CC(=O)/N=C/c1ccc(F)cc1,0.0
N#Cc1ccc(COC(=O)OCF)cc1,6.2
O=C(O)/C=N/C(=O)Cc1ccc(F)cc1,7.8
O=C(/C=C/[N+](=O)[O-])Cc1ccc(F)cc1,85.9
O=C=C(CF)Cc1ccc([N+](=O)[O-])cc1,89.5
O=C[C@H](/C=C\F)c1ccc([N+](=O)[O-])cc1,90.9

C11H11ClO2 (±0.2 kcal/mol):

isomer,enthalpy above the lowest of these (kcal/mol)
CC(=O)/C=C(\O)Cc1ccc(Cl)cc1,0.0
CC(=O)/C=C(/O)Cc1ccc(Cl)cc1,9.6

C12H14O2 (±0.2 kcal/mol):

isomer,enthalpy above the lowest of these (kcal/mol)
C=C/C=C(\O)Cc1ccc(OC)cc1,0.0
C=C/C=C(/O)Cc1ccc(OC)cc1,1.2

C9H13BN2O3 (±0.2 kcal/mol):

isomer,enthalpy above the lowest of these (kcal/mol)
OB(O)[C@](O)(c1ccccn1)[C@H]1CCN1,0.0
OB(O)[C@](O)(c1ccccn1)[C@@H]1CCN1,1.8

C5H8O2 (±0.17 kcal/mol):

isomer,enthalpy above the lowest of these (kcal/mol)
CC(=O)[C@H]1C[C@H]1O,0.0
CC(=O)[C@H]1C[C@@H]1O,1.4